# Electron affinities of radicals, calculated (gas phase, 298.15 K, machine-learned potential, ±2 kJ/mol)

radical	anion	electron affinity (kJ/mol)
[CH2]S(=O)(=O)CC#CCC(N)=O	[CH2-]S(=O)(=O)CC#CCC(N)=O	275
CS(=O)(=O)[CH]C#CCC(N)=O	CS(=O)(=O)[CH-]C#CCC(N)=O	258
CS(=O)(=O)CC#C[CH]C(N)=O	CS(=O)(=O)CC#C[CH-]C(N)=O	231
CS(=O)(=O)CC#CCC([NH])=O	CS(=O)(=O)CC#CCC([NH-])=O	342